# Calculated conformers of C=CC[C@@H](C)CCc1ccccc1 (gas phase, atoms numbered as in the SMILES, hydrogens last, machine-learned potential, ±0.4 kJ/mol)

conformer: shape | ΔE (kJ/mol)
1: C1-C2-C3-C4 121°; C2-C3-C4-C5 171°; C3-C4-C6-C7 173°; C4-C6-C7-C8 -59°; C6-C7-C8-C9 -68° | 0.0
2: C1-C2-C3-C4 -120°; C2-C3-C4-C5 63°; C3-C4-C6-C7 174°; C4-C6-C7-C8 -61°; C6-C7-C8-C9 108° | 0.6